Calculated acidities (isolated molecules, 298.15 K, ±2 kJ/mol)

CC(=O)Nc1ncc(S(C)(=O)=O)cc1CCCC1CCCCC1Br

| ion formed | atom | deprotonation enthalpy (kJ/mol) |
| --- | --- | --- |
| CC(=O)[N-]c1ncc(S(C)(=O)=O)cc1CCCC1CCCCC1Br | N | 1389 |
| [CH2-]C(=O)Nc1ncc(S(C)(=O)=O)cc1CCCC1CCCCC1Br | C | 1457 |
| [CH2-]S(=O)(=O)c1cnc(NC(C)=O)c(CCCC2CCCCC2Br)c1 | C | 1487 |

COC(N)C(=O)OCCO

| ion formed | atom | deprotonation enthalpy (kJ/mol) |
| --- | --- | --- |
| CO[C-](N)C(=O)OCCO | C | 1517 |
| COC(N)C(=O)OCC[O-] | O | 1524 |
| COC([NH-])C(=O)OCCO | N | 1560 |

C#Cc1cccc(S(=O)(=O)NCNC(C)=O)c1

| ion formed | atom | deprotonation enthalpy (kJ/mol) |
| --- | --- | --- |
| C#Cc1cccc(S(=O)(=O)[N-]CNC(C)=O)c1 | N | 1401 |
| C#Cc1cccc(S(=O)(=O)NC[N-]C(C)=O)c1 | N | 1428 |
| [C-]#Cc1cccc(S(=O)(=O)NCNC(C)=O)c1 | C | 1486 |
| C#Cc1cccc(S(=O)(=O)NCNC([CH2-])=O)c1 | C | 1505 |

O=Cc1cccc(C(=O)OCC(=O)O)c1

| ion formed | atom | deprotonation enthalpy (kJ/mol) |
| --- | --- | --- |
| O=Cc1cccc(C(=O)OCC(=O)[O-])c1 | O | 1391 |
| O=Cc1cccc(C(=O)O[CH-]C(=O)O)c1 | C | 1490 |

CN(CCl)C(=O)CCN

| ion formed | atom | deprotonation enthalpy (kJ/mol) |
| --- | --- | --- |
| CN(CCl)C(=O)[CH-]CN | C | 1505 |
| CN(CCl)C(=O)CC[NH-] | N | 1592 |

CC(=O)NCC(Cl)CCC(C)(C)C

| ion formed | atom | deprotonation enthalpy (kJ/mol) |
| --- | --- | --- |
| CC(=O)[N-]CC(Cl)CCC(C)(C)C | N | 1479 |
| [CH2-]C(=O)NCC(Cl)CCC(C)(C)C | C | 1555 |

C#CCOP(=O)(O)OC

| ion formed | atom | deprotonation enthalpy (kJ/mol) |
| --- | --- | --- |
| C#CCOP(=O)([O-])OC | O | 1362 |
| [C-]#CCOP(=O)(O)OC | C | 1486 |

O=C(O)C1C=C([SiH3])C1

| ion formed | atom | deprotonation enthalpy (kJ/mol) |
| --- | --- | --- |
| O=C([O-])C1C=C([SiH3])C1 | O | 1425 |
| O=C(O)[C-]1C=C([SiH3])C1 | C | 1478 |